## Geometry (calculated, isolated molecules, Å, at the energy minimum)

38
C13H20N4O
H -3.2340 -1.7663 3.1838
C 0.8456 2.2869 -0.3278
H 1.4139 0.2556 -0.7162
N 1.1497 -1.8828 2.6345
N -0.3874 0.5045 -1.6511
C -1.1757 -2.2445 2.9475
H 0.4458 -1.7193 0.1314
H -2.9162 -3.1793 2.1673
C 0.2941 -2.7698 4.5520
C -0.3005 -1.2608 0.7856
H 1.6172 4.0010 -1.3361
H -1.0430 0.7530 1.0000
H 2.6279 1.7332 -2.2877
H 0.5014 -3.1590 5.5384
H 1.0793 -0.4466 -2.7336
H 1.4602 1.1694 -4.4809
C -0.0903 0.2614 0.7823
H 1.7396 2.3281 0.2995
H 0.1215 3.4219 -2.0143
C -1.6938 -1.6635 0.3118
H 2.3343 3.0909 -3.3492
H 0.5967 0.5291 1.5879
C 0.4890 0.8066 -0.5211
N -0.9835 -2.7372 4.1601
C 0.9158 1.5155 -3.5981
H 0.1132 2.1631 -3.9647
H -0.4081 -0.1692 -3.6126
N 1.3534 -2.3684 3.8585
H -1.9479 -1.1263 -0.5949
C 0.2987 0.2947 -2.9214
H -1.1096 1.2092 -1.7440
O -2.6670 -1.3214 1.2914
C -2.5773 -2.1646 2.4135
H -1.7366 -2.7424 0.1162
H 0.0499 2.7694 0.2478
C -0.0926 -1.8179 2.1666
C 1.0805 3.0905 -1.6070
C 1.8361 2.3554 -2.7154

Structure: c1nnc2c(n1)COC[C@H]2C[C@@H]1CCCCCN1

17
C7H9N
H -0.7651 0.9687 -1.7726
H -0.6009 -2.0566 -1.6419
C -0.0840 -0.3147 0.7096
H 0.2303 2.2656 -0.0866
H 1.6839 -0.2205 -0.4888
H -1.7380 -1.6783 0.8172
C -1.0541 -1.0967 0.2159
C 0.2324 -0.1017 2.0786
H 0.4429 -0.0532 -2.5412
H 0.8228 0.3152 4.2306
C -1.0342 -1.1176 -1.2870
H 1.6653 1.8647 0.5588
H -2.0303 -1.0446 -1.7225
C 0.5567 0.1315 3.2195
N 1.0747 1.7305 -0.2522
C 0.7395 0.3246 -0.4028
C -0.1419 0.0830 -1.6347

Structure: C#CC1=CCC[C@H]1N